Conformers, computed (isolated molecules, atoms numbered as in the SMILES, hydrogens last, machine-learned potential, ±0.1 kcal/mol):

N#CC[C@@H]1COC(=O)[C@@H]1C1CC1:

conformer	shape	ΔE (kcal/mol)
1	C2-C3-C4-C5 -65°; C7-C9-C10-C11 93°	0.00
2	C2-C3-C4-C5 -176°; C7-C9-C10-C11 151°	0.39
3	C2-C3-C4-C5 -170°; C7-C9-C10-C11 -30°	1.04
4	C2-C3-C4-C5 48°; C7-C9-C10-C11 85°	1.26
5	C2-C3-C4-C5 55°; C7-C9-C10-C11 159°	2.04

N#CC[C@@H]1COC(=O)[C@@H]1CC(=O)O:

conformer	shape	ΔE (kcal/mol)
1	C2-C3-C4-C5 -63°; C7-C9-C10-C11 175°; C9-C10-C11-O12 -1°; C10-C11-O13-H22 179°	0.00
2	C2-C3-C4-C5 -177°; C7-C9-C10-C11 -55°; C9-C10-C11-O12 -11°; C10-C11-O13-H22 -180°	1.13
3	C2-C3-C4-C5 58°; C7-C9-C10-C11 174°; C9-C10-C11-O12 8°; C10-C11-O13-H22 -179°	1.25
4	C2-C3-C4-C5 56°; C7-C9-C10-C11 167°; C9-C10-C11-O12 1°; C10-C11-O13-H22 -179°	1.32
5	C2-C3-C4-C5 -66°; C7-C9-C10-C11 75°; C9-C10-C11-O12 29°; C10-C11-O13-H22 -178°	1.46